## Bonds broken and formed, computed (gas phase, 298.15 K, bond dissociation enthalpies in kJ/mol, ±2 kJ/mol)

C=C(C)CC(C=O)C1CC1 + hydrogen peroxide (OO) → formic acid (O=CO) + C=C(C)CC(O)C1CC1; broken C-C in C=C(C)CC(C=O)C1CC1 335, O-O in hydrogen peroxide (OO) 210; formed C-O in formic acid (O=CO) 457, C-O in C=C(C)CC(O)C1CC1 397; ΔH 545 - 854 = -309 kJ/mol